# Computed electron affinities of radicals (isolated molecules, 298.15 K, ±0.5 kcal/mol)

radical	anion	electron affinity (kcal/mol)
[CH2]C(=O)NCC(N)(O)C1CCC1	[CH2-]C(=O)NCC(N)(O)C1CCC1	49.8
CC(=O)[N]CC(N)(O)C1CCC1	CC(=O)[N-]CC(N)(O)C1CCC1	74.2
CC(=O)NCC([NH])(O)C1CCC1	CC(=O)NCC([NH-])(O)C1CCC1	47.4
CC(=O)NCC(N)([O])C1CCC1	CC(=O)NCC(N)([O-])C1CCC1	65.6
[CH2]C(=O)NCC(N)(O)CO	[CH2-]C(=O)NCC(N)(O)CO	48.6
CC(=O)[N]CC(N)(O)CO	CC(=O)[N-]CC(N)(O)CO	77.6
CC(=O)NCC([NH])(O)CO	CC(=O)NCC([NH-])(O)CO	53.0
CC(=O)NCC(N)([O])CO	CC(=O)NCC(N)([O-])CO	69.9
CC(=O)NCC(N)(O)C[O]	CC(=O)NCC(N)(O)C[O-]	69.4
[CH2]C(=O)OC(N)(O)CC(N)=O	[CH2-]C(=O)OC(N)(O)CC(N)=O	57.7
CC(=O)OC(N)(O)[CH]C(N)=O	CC(=O)OC(N)(O)[CH-]C(N)=O	55.9
CC(=O)OC(N)(O)CC([NH])=O	CC(=O)OC(N)(O)CC([NH-])=O	81.1
CC(C)(C)C(C)([NH])O	CC(C)(C)C(C)([NH-])O	35.5
CC(C)(C)C(C)(N)[O]	CC(C)(C)C(C)(N)[O-]	50.1